Computed reaction enthalpies from bond strengths (isolated molecules, 298.15 K, bond dissociation enthalpies in kJ/mol, ±2 kJ/mol)

C=NOC(C)=O + O (water) → CC(=O)O (acetic acid) + C=NO: ΔH -11.1 kJ/mol
  broken: C-O in C=NOC(C)=O 300.8, O-H in O (water) 496.4
  formed: C-O in CC(=O)O (acetic acid) 457.5, O-H in C=NO 350.8

C#Cc1ccc2ccc(C(=O)O)nc2c1 + N (ammonia) → NO (hydroxylamine) + C#Cc1ccc2ccc(C=O)nc2c1: ΔH 263.3 kJ/mol
  broken: O-C in C#Cc1ccc2ccc(C(=O)O)nc2c1 472.1, N-H in N (ammonia) 448.6
  formed: O-N in NO (hydroxylamine) 265.9, C-H in C#Cc1ccc2ccc(C=O)nc2c1 391.5